Distorted molecules: computed positions (Å) and forces (kcal/mol/Å, ±0.2); atoms in the order of the SMILES, hydrogens last

C1=C[C@@H](Cc2ccccc2)CO1:

Energy above the relaxed shape: 27.8 kcal/mol

{"atoms": ["C", "C", "C", "C", "C", "C", "C", "C", "C", "C", "C", "O", "H", "H", "H", "H", "H", "H", "H", "H", "H", "H", "H", "H"],
 "positions": [[2.212, -2.216, -0.745], [1.39, -1.439, -0.209], [0.36, -0.971, -1.167], [0.059, 0.513, -1.079], [-0.525, 0.949, 0.163], [0.193, 1.51, 1.227], [-0.349, 1.85, 2.399], [-1.685, 1.658, 2.624], [-2.435, 1.066, 1.627], [-1.931, 0.708, 0.403], [1.024, -1.513, -2.525], [2.085, -2.392, -2.145], [3.1, -2.785, -0.411], [1.421, -1.277, 0.877], [-0.602, -1.533, -1.0], [-0.504, 0.703, -1.993], [1.094, 0.977, -1.222], [1.268, 1.632, 1.047], [0.252, 2.303, 3.157], [-2.177, 1.906, 3.561], [-3.564, 0.878, 1.691], [-2.44, 0.204, -0.334], [0.285, -1.989, -3.154], [1.468, -0.67, -2.883]],
 "forces": [[110.6, -90.8, -88.8], [-65.3, 56.7, 87.3], [-24.3, -44.6, -4.1], [71.1, -2.2, -57.2], [-65.6, 1.9, 47.7], [47.8, -20.4, -75.9], [-12.5, 18.6, 45.6], [-26.4, -5.3, 11.1], [-77.2, -13.2, -11.4], [94.5, 27.5, 20.4], [-32.8, -12.1, 63.8], [-12.1, -4.0, 24.9], [-20.4, 13.7, 4.3], [-7.4, 4.0, -15.1], [16.5, 10.2, 0.6], [-7.9, 14.7, 6.3], [-30.4, -2.4, 2.2], [-8.1, 3.4, 4.9], [7.5, 3.0, 8.1], [6.6, 1.9, -3.7], [40.4, 9.4, 13.5], [-35.2, -19.2, -32.1], [5.4, -1.9, -6.7], [25.4, 51.2, -45.6]]}

Clc1ccc(-c2ccccc2)[nH]1:

Energy above the relaxed shape: 30.0 kcal/mol

{"atoms": ["Cl", "C", "C", "C", "C", "C", "C", "C", "C", "C", "C", "N", "H", "H", "H", "H", "H", "H", "H", "H"],
 "positions": [[1.216, 3.381, 2.959], [0.52, 2.616, 1.645], [-0.336, 3.27, 0.739], [-0.647, 2.118, -0.184], [-0.036, 0.975, 0.355], [-0.038, -0.383, -0.172], [1.033, -1.269, 0.055], [1.036, -2.519, -0.47], [-0.046, -2.994, -1.141], [-1.146, -2.118, -1.377], [-1.19, -0.868, -0.925], [0.699, 1.295, 1.455], [-0.712, 4.213, 0.678], [-1.363, 2.153, -1.035], [1.892, -0.844, 0.495], [1.956, -3.186, -0.268], [-0.063, -4.002, -1.529], [-2.01, -2.489, -2.002], [-1.963, -0.175, -1.057], [1.155, 0.752, 2.0]],
 "forces": [[17.4, 9.6, 28.2], [-28.7, 60.3, -6.1], [39.1, -155.8, -20.6], [-6.3, 20.3, 33.7], [-19.0, -3.0, -43.3], [-23.3, -25.7, -12.0], [-27.6, 57.2, -6.6], [53.5, -58.6, 16.6], [-31.1, 5.3, -18.8], [-23.7, -73.0, -42.9], [70.5, 47.0, 50.8], [-94.6, 121.9, -113.3], [-12.0, 54.5, 3.1], [21.6, -3.7, 18.2], [21.8, 2.2, 14.7], [-37.9, 24.4, -11.3], [-1.3, 0.8, -0.8], [24.5, 6.4, 19.6], [-27.3, 11.8, -8.7], [84.2, -101.9, 99.6]]}

C[Si](C)(C)/C=C/C(=O)CS:

Energy above the relaxed shape: 13.0 kcal/mol

{"atoms": ["C", "Si", "C", "C", "C", "C", "C", "O", "C", "S", "H", "H", "H", "H", "H", "H", "H", "H", "H", "H", "H", "H", "H", "H"],
 "positions": [[1.873, -1.809, -1.609], [1.469, -0.561, -0.282], [2.818, 0.726, -0.194], [1.273, -1.409, 1.369], [-0.131, 0.29, -0.73], [-1.226, 0.311, 0.044], [-2.472, 1.005, -0.386], [-2.555, 1.622, -1.427], [-3.757, 0.971, 0.499], [-3.32, 1.96, 2.02], [1.111, -2.588, -1.664], [1.936, -1.334, -2.589], [2.832, -2.29, -1.409], [2.929, 1.246, -1.147], [3.777, 0.264, 0.047], [2.602, 1.472, 0.571], [2.201, -1.91, 1.65], [0.486, -2.162, 1.34], [1.031, -0.696, 2.159], [-0.222, 0.827, -1.673], [-1.253, -0.183, 1.009], [-3.779, -0.078, 0.944], [-4.553, 1.256, 0.053], [-3.179, 3.107, 1.346]],
 "forces": [[-0.1, -0.3, 0.3], [0.3, -0.6, 0.4], [0.0, 0.1, 0.3], [0.1, 0.3, 0.1], [-2.1, 1.0, -0.1], [-5.5, -1.2, 6.6], [-35.7, 10.9, -4.0], [8.5, 1.0, -5.3], [177.5, -82.5, 102.7], [-11.0, -3.5, -17.6], [0.1, 0.2, -0.1], [0.0, 0.2, -0.4], [-0.1, 0.0, 0.0], [0.0, 0.1, -0.1], [-0.1, 0.0, -0.1], [0.0, -0.1, -0.2], [-0.1, 0.0, -0.1], [-0.1, -0.1, 0.0], [0.0, -0.1, -0.2], [0.1, 0.2, -0.3], [0.3, 0.1, -0.2], [-12.5, 28.4, -15.7], [-120.8, 44.0, -68.6], [1.3, 1.7, 2.3]]}